Geometry (computed, gas phase, Å, at the energy minimum)

39
C12H17F3N4S3
H 1.9775 -2.2396 0.9685
H -0.0060 -1.9282 1.8729
F 4.2452 -2.4827 -0.2672
N -1.2374 -0.6051 -2.2223
H -1.3407 2.0503 -2.1137
N -3.3166 -0.6240 3.4687
C 1.1148 0.3525 2.4110
C 3.8530 -1.4344 0.4621
C -0.4841 -1.1918 1.2273
H 0.4817 -0.0375 -3.3630
N -2.0355 -0.9657 3.1185
H 2.3350 0.7824 0.7141
H 1.3215 1.3661 2.7234
H -0.6231 -1.6352 0.2432
C 0.0106 0.9578 -0.0319
S -5.7132 0.1707 2.5138
C 0.3635 0.0722 1.1323
C -0.7328 1.6610 -2.9304
N 0.2056 2.6903 -3.3417
H -5.7540 0.0355 3.8451
S 1.6376 -1.2162 -1.2003
S -3.2024 -0.4016 0.9229
H -1.9063 -0.6027 -2.9822
C 1.8576 -0.0768 1.1723
C -4.0357 -0.3085 2.4312
F 4.3422 -1.6022 1.6973
C -0.1368 0.3089 -2.5229
H 0.8158 2.3575 -4.0761
H 1.5653 1.1442 -1.5467
H 0.7922 2.9859 -2.5744
H 0.9079 -0.3355 3.2178
C 2.3447 -1.3219 0.5139
H -0.8878 -1.5519 -2.1409
F 4.4318 -0.3462 -0.0505
H -1.4173 1.4786 -3.7622
C -1.8143 -0.8958 1.8414
C 0.7740 0.4397 -1.2961
H 0.3259 1.9852 0.1584
H -1.0595 0.9647 -0.2335
SMILES: NC[C@H](N)[C@H]1C[C@]2(Cc3nnc(S)s3)C[C@H]2[C@H](C(F)(F)F)S1

39
C12H17F3N4S3
H 1.3423 2.3179 1.6592
H 0.1380 0.4643 -3.5318
H -0.3105 -1.5197 0.3212
H -1.4737 1.2600 -2.1085
C 0.2561 1.0128 -0.4851
C -3.2648 -1.6218 -1.5029
C -0.9670 1.3668 0.4274
C -0.1205 -0.1599 -1.3536
H -3.5255 0.4019 -1.7658
H 0.4887 1.8864 -1.0962
H 1.4968 3.2234 3.7660
C 0.4059 2.5577 2.1629
N 0.6833 2.6504 3.5945
C 0.1114 -1.5070 -0.6807
H 0.0171 3.4849 1.7278
F -2.5315 -2.5812 -0.9435
H -0.0914 3.0847 4.0786
C -0.5959 1.4367 1.9140
N 2.2287 -2.3499 -1.6004
C 3.8788 -2.1275 -0.1419
F -3.4028 -1.9299 -2.7981
C -2.7186 -0.2152 -1.3705
C -1.4226 0.1792 -2.0161
S 5.4925 -2.2188 0.5222
H -1.3517 2.3456 0.1406
C -0.2613 -0.2814 -2.8587
H -0.1990 -1.2960 -3.2236
F -4.4804 -1.6880 -0.9433
H 5.9885 -2.7827 -0.5861
N -0.0080 0.1791 2.3595
H 0.4130 0.3404 3.2677
S -2.4639 0.2428 0.4096
C 1.5766 -1.8094 -0.6165
S 2.5693 -1.4740 0.7700
H -1.5081 1.6928 2.4736
H -0.3432 -2.3093 -1.2531
N 3.5624 -2.5330 -1.3373
H -0.7286 -0.5219 2.4767
H 1.1198 0.7987 0.1419
SMILES: NC[C@H](N)[C@H]1C[C@]2(Cc3nnc(S)s3)C[C@H]2[C@@H](C(F)(F)F)S1

39
C12H17F3N4S3
N 1.7958 1.3492 -1.9780
H -2.3541 -1.8089 0.4867
H -2.6216 0.4560 -0.2660
N 1.8254 -1.8586 -2.7761
S -1.3273 1.7065 1.2887
S -0.6605 -1.8235 -2.1888
H 1.5730 -0.4766 0.5713
H 2.8270 0.9830 -0.2043
C 1.1378 2.2319 0.2248
H 0.6026 3.0469 -0.2832
C 0.1866 -2.5419 0.4246
N 1.6919 2.6340 1.5142
C 0.6811 -0.1350 1.0991
C 0.1346 1.0952 0.3943
H 2.3426 3.3990 1.3901
C 0.6541 -1.6169 -3.2861
H -1.1139 -0.7167 3.0941
C -1.8028 -1.0389 1.0148
F -3.6370 0.3604 2.8289
H -1.4189 -2.4687 2.6685
S 0.3895 -1.1110 -4.9349
F -4.3347 1.6174 1.2278
F -4.5652 -0.5201 1.0964
H 1.0971 -2.9063 0.9016
H 0.9905 0.1366 2.1070
C -3.7375 0.4543 1.5028
C -2.4006 0.3307 0.7967
C 0.5301 -2.2584 -1.0020
H 1.6817 2.1218 -2.6187
H 2.9956 2.6377 -0.7512
H 0.9626 2.9701 2.1311
N 1.7458 -2.2263 -1.4558
H 2.4340 0.6911 -2.4028
C -1.1971 -1.4690 2.3231
H -0.2002 0.8292 -0.6100
H -0.5665 -3.3297 0.4842
C -0.3132 -1.2905 1.1244
C 2.2905 1.8013 -0.6813
H 1.6812 -1.2556 -5.2561
SMILES: NC[C@H](N)[C@H]1C[C@@]2(Cc3nnc(S)s3)C[C@H]2[C@@H](C(F)(F)F)S1